Conformers, computed (isolated molecules, atoms numbered as in the SMILES, hydrogens last, machine-learned potential, ±0.4 kJ/mol)

COC(=O)[C@@H]1CC[C@H]([SiH3])C1=O:

conformer: shape, energy above the lowest (kJ/mol)
- 1: C1-O2-C3-O4 3°; O2-C3-C5-C6 -146°, 0.00
- 2: C1-O2-C3-O4 2°; O2-C3-C5-C6 -159°, 2.64
- 3: C1-O2-C3-O4 -2°; O2-C3-C5-C6 59°, 2.92
- 4: C1-O2-C3-O4 -1°; O2-C3-C5-C6 75°, 6.08

COC(=O)[C@@H]1CC[C@@H](c2ccc(C#N)cc2)C1=O:

- 1: C1-O2-C3-O4 3°; O2-C3-C5-C6 -144°; C7-C8-C9-C10 -177°, 0.00
- 2: C1-O2-C3-O4 3°; O2-C3-C5-C6 -147°; C7-C8-C9-C10 -109°, 0.38
- 3: C1-O2-C3-O4 -2°; O2-C3-C5-C6 61°; C7-C8-C9-C10 0°, 3.79
- 4: C1-O2-C3-O4 -2°; O2-C3-C5-C6 64°; C7-C8-C9-C10 -178°, 3.92